# Bonds broken and formed, calculated (gas phase, 298.15 K, bond dissociation enthalpies in kJ/mol, ±3 kJ/mol)

COCNc1cccc(C(C)C)c1 + hydrogen chloride, Cl → CC(C)Cl + COCNc1ccccc1
Broken: C-C in COCNc1cccc(C(C)C)c1 421.2, Cl-H in hydrogen chloride, Cl 431.1
Formed: C-Cl in CC(C)Cl 356.8, C-H in COCNc1ccccc1 469.9
ΔH = 852.3 - 826.7 = 25.6 kJ/mol

NC(=O)c1cc(Cc2ccccc2)on1 + chlorine, ClCl → NC(=O)c1cc(C(Cl)c2ccccc2)on1 + hydrogen chloride, Cl
Broken: C-H in NC(=O)c1cc(Cc2ccccc2)on1 342.6, Cl-Cl in chlorine, ClCl 242.0
Formed: C-Cl in NC(=O)c1cc(C(Cl)c2ccccc2)on1 260.1, H-Cl in hydrogen chloride, Cl 431.1
ΔH = 584.6 - 691.2 = -106.6 kJ/mol